## Reaction thermochemistry (calculated, gas phase, 298.15 K, machine-learned potential, ±0.5 kcal/mol)

reaction: type | ΔH (kcal/mol)
- CC(O)CCCO → C=CCC(C)O + O (water): loss of water | 8.5
- CC(O)CCO + ClCl (chlorine) → CC(O)CC(O)Cl + Cl (hydrogen chloride): chlorination of a saturated carbon | -35.6